Bonds broken and formed (computed, gas phase, 298.15 K, bond dissociation enthalpies in kcal/mol, machine-learned potential, ±0.5 kcal/mol):

CCCOC(=O)CCl + [H][H] → CCC + O=C(O)CCl
Broken: C-O in CCCOC(=O)CCl 90.6, H-H in [H][H] 104.1
Formed: C-H in CCC 101.4, O-H in O=C(O)CCl 110.0
ΔH = 194.7 - 211.4 = -16.7 kcal/mol